Reaction enthalpies from bond strengths (calculated, isolated molecules, 298.15 K, bond dissociation enthalpies in kJ/mol, ±2 kJ/mol)

OB(O)C=Cc1cccs1 + methane (C) -> 2-methylthiophene (Cc1cccs1) + C=CB(O)O; broken C-C in OB(O)C=Cc1cccs1 508, C-H in methane (C) 438; formed C-C in 2-methylthiophene (Cc1cccs1) 453, C-H in C=CB(O)O 452; ΔH 946 - 905 = 41 kJ/mol